One bond to hydrogen stretched or pressed, calculated positions (Å) and forces (eV/Å, ±0.009). Atoms in the order of the SMILES, hydrogens last

| molecule | bond | relaxed length (Å) | length (Å) | force on H, away from its neighbour (eV/Å) | energy above the relaxed shape (eV) |
| --- | --- | --- | --- | --- | --- |
| C/C=C/O[N+](=O)[O-] | C2–H11 | 1.08 | 0.95 | 6.65 | 0.38 |
| CO[C@@H]1C(=O)OC[C@@H]1NC(C)=O | C11–H23 | 1.09 | 0.96 | 6.36 | 0.36 |
| CC(=O)NCOC(=N)CS | C5–H15 | 1.08 | 1.00 | 3.88 | 0.16 |
| COC(CC(F)(F)F)(OC)[C@@H]1CO1 | C1–H16 | 1.08 | 1.00 | 3.83 | 0.15 |
| C[S@@](=O)[C@H](Br)Cc1ccncc1 | C11–H21 | 1.08 | 0.96 | 6.66 | 0.38 |
| C=C(C)[C@@H](C=O)/C=C/CF | C7–H18 | 1.08 | 1.41 | -4.71 | 1.03 |
| NC/C=C/[C@@H](O)CC(=O)O | O6–H18 | 0.96 | 1.06 | -3.47 | 0.19 |
| CCCCCCC | C1–H10 | 1.09 | 1.41 | -4.43 | 0.98 |

C/C=C/O[N+](=O)[O-]

C1: at (-1.62, -1.14, -0.74); force (0.05, -0.07, 0.04)
C2: at (-0.87, 0.09, -0.34); force (2.20, -5.69, 2.00)
C3: at (0.21, 0.04, 0.43); force (0.02, -0.17, 0.02)
O4: at (0.76, 1.24, 0.88); force (-0.03, 0.01, -0.02)
N5: at (2.18, 1.29, 0.75); force (0.02, -0.04, -0.02)
O6: at (2.72, 0.33, 0.26); force (-0.01, 0.01, 0.01)
O7: at (2.64, 2.30, 1.18); force (0.00, 0.02, 0.01)
H8: at (-1.69, -1.20, -1.83); force (0.00, 0.00, 0.00)
H9: at (-2.64, -1.11, -0.35); force (0.00, 0.00, 0.00)
H10: at (-1.13, -2.04, -0.38); force (-0.02, -0.01, -0.01)
H11: at (-1.19, 0.94, -0.63); force (-2.24, 5.92, -2.03)
H12: at (0.67, -0.85, 0.81); force (0.02, 0.01, 0.01)

CO[C@@H]1C(=O)OC[C@@H]1NC(C)=O

C1: at (0.98, -2.33, 1.99); force (0.02, -0.01, -0.03)
O2: at (0.30, -1.30, 1.29); force (0.01, -0.02, -0.01)
C3: at (0.65, -1.23, -0.06); force (0.00, 0.00, 0.04)
C4: at (2.01, -0.58, -0.33); force (0.00, 0.00, -0.01)
O5: at (2.99, -0.64, 0.35); force (-0.01, 0.00, 0.00)
O6: at (1.94, 0.11, -1.48); force (0.00, 0.01, 0.00)
C7: at (0.60, 0.06, -2.02); force (0.01, 0.03, 0.00)
C8: at (-0.30, -0.33, -0.85); force (0.03, -0.03, -0.01)
N9: at (-0.64, 0.81, -0.03); force (-0.01, 0.01, 0.01)
C10: at (-1.55, 1.71, -0.49); force (0.13, 0.04, -0.01)
C11: at (-1.99, 2.76, 0.50); force (5.75, 1.14, -1.55)
O12: at (-1.96, 1.67, -1.63); force (-0.03, -0.01, 0.00)
H13: at (0.59, -2.32, 3.01); force (-0.01, 0.00, 0.02)
H14: at (2.05, -2.16, 2.00); force (-0.01, 0.00, 0.00)
H15: at (0.76, -3.30, 1.53); force (0.00, 0.01, 0.01)
H16: at (0.66, -2.23, -0.52); force (0.00, 0.00, 0.00)
H17: at (0.57, -0.69, -2.81); force (-0.01, -0.01, -0.01)
H18: at (0.36, 1.04, -2.42); force (0.00, -0.02, 0.01)
H19: at (-1.19, -0.84, -1.19); force (-0.02, 0.00, 0.00)
H20: at (-0.48, 0.73, 0.96); force (0.00, 0.00, -0.01)
H21: at (-1.95, 3.73, 0.01); force (0.11, 0.00, -0.01)
H22: at (-1.37, 2.78, 1.40); force (0.07, 0.02, -0.04)
H23: at (-2.90, 2.58, 0.74); force (-6.04, -1.17, 1.63)

CC(=O)NCOC(=N)CS

C1: at (-2.90, 1.53, -0.11); force (0.02, -0.01, -0.02)
C2: at (-1.47, 1.86, 0.22); force (-0.03, -0.01, 0.00)
O3: at (-1.16, 2.61, 1.13); force (0.04, 0.01, 0.02)
N4: at (-0.55, 1.25, -0.58); force (-0.02, -0.09, -0.10)
C5: at (0.85, 1.33, -0.31); force (-0.74, -3.04, -1.96)
O6: at (1.32, 0.26, 0.52); force (0.02, -0.08, -0.03)
C7: at (1.32, -0.96, -0.06); force (0.01, 0.01, 0.02)
N8: at (0.85, -1.15, -1.22); force (0.00, 0.02, 0.01)
C9: at (1.94, -1.95, 0.89); force (0.01, 0.01, -0.01)
S10: at (1.89, -3.67, 0.35); force (-0.01, 0.00, 0.00)
H11: at (-3.10, 1.73, -1.17); force (0.00, 0.00, 0.00)
H12: at (-3.09, 0.48, 0.08); force (-0.01, -0.01, 0.00)
H13: at (-3.56, 2.14, 0.50); force (-0.01, 0.01, 0.01)
H14: at (-0.84, 0.54, -1.23); force (-0.01, 0.01, 0.01)
H15: at (1.03, 2.16, 0.21); force (0.74, 3.22, 2.04)
H16: at (1.40, 1.30, -1.25); force (-0.02, -0.04, -0.01)
H17: at (0.98, -2.13, -1.47); force (0.00, -0.02, 0.00)
H18: at (1.48, -1.84, 1.87); force (0.00, 0.00, 0.02)
H19: at (3.00, -1.70, 1.01); force (-0.01, 0.00, 0.00)
H20: at (0.59, -3.86, 0.57); force (0.01, 0.00, 0.00)

COC(CC(F)(F)F)(OC)[C@@H]1CO1

C1: at (-1.66, 0.66, -1.50); force (2.90, 1.43, 1.62)
O2: at (-1.15, -0.37, -0.67); force (0.08, 0.00, 0.06)
C3: at (0.04, -0.05, -0.01); force (-0.01, -0.02, -0.03)
C4: at (0.44, -1.28, 0.81); force (-0.03, -0.02, 0.02)
C5: at (-0.48, -1.69, 1.93); force (-0.01, 0.01, -0.03)
F6: at (0.01, -2.79, 2.52); force (0.00, 0.00, 0.00)
F7: at (-1.72, -1.99, 1.53); force (0.02, 0.00, 0.00)
F8: at (-0.59, -0.76, 2.89); force (0.00, 0.00, 0.01)
O9: at (1.07, 0.27, -0.92); force (-0.01, 0.02, 0.02)
C10: at (1.44, -0.76, -1.82); force (0.01, -0.02, -0.02)
C11: at (-0.14, 1.18, 0.87); force (0.04, 0.02, 0.00)
C12: at (0.51, 2.45, 0.59); force (0.01, -0.02, 0.00)
O13: at (1.00, 1.58, 1.61); force (-0.02, 0.01, -0.01)
H14: at (-0.93, 0.98, -2.24); force (0.05, 0.03, 0.04)
H15: at (-1.97, 1.53, -0.91); force (0.05, 0.05, 0.03)
H16: at (-2.46, 0.28, -1.96); force (-3.06, -1.49, -1.75)
H17: at (0.50, -2.14, 0.15); force (0.00, 0.00, 0.00)
H18: at (1.41, -1.09, 1.25); force (0.01, 0.00, 0.01)
H19: at (2.00, -0.28, -2.62); force (0.00, 0.01, 0.00)
H20: at (2.07, -1.51, -1.34); force (0.00, 0.00, 0.00)
H21: at (0.56, -1.25, -2.24); force (0.00, 0.00, 0.00)
H22: at (-1.07, 1.17, 1.43); force (-0.02, 0.00, 0.00)
H23: at (0.05, 3.36, 0.96); force (-0.01, 0.01, 0.01)
H24: at (1.15, 2.54, -0.28); force (0.00, -0.01, 0.01)

C[S@@](=O)[C@H](Br)Cc1ccncc1

C1: at (-1.40, 3.23, -0.51); force (0.00, 0.01, -0.01)
S2: at (-1.60, 2.37, 1.06); force (0.01, 0.00, -0.01)
O3: at (-2.84, 1.57, 0.94); force (-0.01, 0.00, 0.00)
C4: at (-0.26, 1.14, 0.87); force (0.00, 0.02, 0.01)
Br5: at (1.45, 2.04, 1.00); force (-0.01, -0.01, 0.00)
C6: at (-0.38, 0.28, -0.37); force (-0.01, -0.01, 0.00)
C7: at (0.38, -1.01, -0.23); force (0.01, 0.02, -0.01)
C8: at (-0.17, -2.08, 0.48); force (0.02, 0.03, -0.03)
C9: at (0.58, -3.25, 0.61); force (0.03, -0.03, 0.00)
N10: at (1.80, -3.41, 0.10); force (-0.15, -0.07, 0.11)
C11: at (2.31, -2.38, -0.57); force (-5.88, 1.01, 2.35)
C12: at (1.65, -1.17, -0.76); force (-0.11, -0.02, 0.06)
H13: at (-0.40, 3.65, -0.58); force (-0.01, -0.01, 0.00)
H14: at (-2.14, 4.03, -0.50); force (0.01, -0.01, 0.00)
H15: at (-1.61, 2.54, -1.32); force (0.00, 0.00, 0.01)
H16: at (-0.34, 0.54, 1.77); force (0.00, 0.00, 0.00)
H17: at (-0.04, 0.83, -1.24); force (0.00, 0.00, 0.00)
H18: at (-1.45, 0.07, -0.49); force (0.00, 0.00, 0.00)
H19: at (-1.16, -2.01, 0.90); force (-0.01, 0.00, 0.01)
H20: at (0.17, -4.09, 1.15); force (0.00, 0.00, 0.00)
H21: at (3.19, -2.51, -0.93); force (6.10, -0.92, -2.50)
H22: at (2.13, -0.38, -1.32); force (0.00, 0.00, 0.00)

C=C(C)[C@@H](C=O)/C=C/CF

C1: at (1.97, 1.86, -0.23); force (-0.03, -0.04, 0.05)
C2: at (0.77, 1.29, -0.43); force (0.00, 0.00, -0.03)
C3: at (0.05, 1.36, -1.74); force (0.00, -0.02, -0.04)
C4: at (0.06, 0.58, 0.70); force (-0.25, 0.04, -0.23)
C5: at (-0.99, 1.56, 1.21); force (-0.06, 0.03, 0.01)
O6: at (-2.18, 1.42, 1.07); force (0.01, 0.05, 0.03)
C7: at (-0.55, -0.73, 0.30); force (-3.14, 0.13, -2.32)
C8: at (-0.08, -1.91, 0.69); force (-0.40, 0.00, -0.27)
C9: at (-0.72, -3.20, 0.30); force (0.02, -0.06, 0.00)
F10: at (0.19, -3.99, -0.38); force (0.00, 0.00, 0.01)
H11: at (2.47, 1.79, 0.72); force (0.01, 0.00, -0.01)
H12: at (2.47, 2.40, -1.02); force (0.01, 0.02, -0.02)
H13: at (0.58, 2.01, -2.44); force (0.01, 0.01, 0.00)
H14: at (-0.03, 0.37, -2.19); force (0.00, 0.03, 0.02)
H15: at (-0.96, 1.74, -1.62); force (0.01, -0.01, 0.00)
H16: at (0.78, 0.43, 1.51); force (-0.02, -0.07, 0.00)
H17: at (-0.57, 2.46, 1.70); force (0.01, 0.00, 0.00)
H18: at (-1.69, -0.67, -0.52); force (3.80, -0.20, 2.77)
H19: at (0.79, -1.97, 1.34); force (-0.01, 0.07, -0.01)
H20: at (-1.04, -3.76, 1.18); force (0.01, -0.01, 0.01)
H21: at (-1.57, -3.02, -0.35); force (0.02, 0.03, 0.01)

NC/C=C/[C@@H](O)CC(=O)O

N1: at (-0.51, 0.74, 3.30); force (0.00, 0.00, 0.01)
C2: at (-1.64, 0.17, 2.58); force (0.01, -0.02, -0.02)
C3: at (-1.27, -0.29, 1.20); force (-0.03, 0.02, 0.03)
C4: at (-0.04, -0.30, 0.71); force (0.00, 0.00, 0.02)
C5: at (0.31, -0.75, -0.67); force (0.03, -0.04, -0.13)
O6: at (-0.86, -1.18, -1.34); force (0.88, -1.21, -2.98)
C7: at (0.99, 0.38, -1.44); force (0.01, -0.01, -0.01)
C8: at (1.43, -0.05, -2.81); force (0.00, 0.08, 0.08)
O9: at (1.12, -1.08, -3.35); force (0.00, -0.05, -0.07)
O10: at (2.23, 0.86, -3.39); force (-0.01, -0.04, 0.00)
H11: at (-0.25, 1.63, 2.89); force (0.00, 0.01, -0.01)
H12: at (-0.77, 0.93, 4.26); force (0.00, 0.00, 0.00)
H13: at (-2.50, 0.85, 2.50); force (0.00, 0.01, 0.00)
H14: at (-1.99, -0.70, 3.15); force (0.00, 0.00, 0.00)
H15: at (-2.09, -0.63, 0.58); force (0.00, -0.01, -0.01)
H16: at (0.79, 0.03, 1.33); force (0.00, 0.00, -0.01)
H17: at (1.02, -1.58, -0.59); force (0.02, 0.00, 0.01)
H18: at (-0.53, -1.55, -2.28); force (-0.91, 1.27, 3.10)
H19: at (1.85, 0.77, -0.90); force (0.00, 0.00, -0.01)
H20: at (0.29, 1.21, -1.56); force (0.00, 0.00, 0.00)
H21: at (2.44, 0.51, -4.27); force (0.00, 0.00, -0.01)

CCCCCCC

C1: at (1.52, 2.30, -2.65); force (-3.05, 1.47, -0.75)
C2: at (1.46, 1.75, -1.23); force (-0.36, 0.21, -0.07)
C3: at (0.36, 0.71, -1.04); force (-0.02, -0.04, 0.02)
C4: at (0.32, 0.14, 0.37); force (0.02, 0.00, 0.02)
C5: at (-0.78, -0.89, 0.57); force (-0.02, 0.01, 0.01)
C6: at (-0.82, -1.46, 1.98); force (0.00, 0.00, 0.00)
C7: at (-1.92, -2.49, 2.17); force (0.00, 0.00, -0.01)
H8: at (1.71, 1.50, -3.37); force (-0.29, 0.10, -0.09)
H9: at (2.30, 3.05, -2.75); force (-0.26, 0.16, -0.07)
H10: at (0.29, 2.90, -3.00); force (3.86, -1.90, 1.07)
H11: at (2.42, 1.30, -0.97); force (0.05, 0.00, -0.09)
H12: at (1.31, 2.57, -0.52); force (0.02, -0.03, -0.02)
H13: at (-0.60, 1.16, -1.28); force (0.03, 0.01, -0.01)
H14: at (0.51, -0.10, -1.76); force (0.00, 0.01, 0.00)
H15: at (0.18, 0.96, 1.08); force (0.00, -0.01, -0.01)
H16: at (1.29, -0.31, 0.61); force (0.00, 0.00, 0.00)
H17: at (-0.64, -1.71, -0.15); force (0.00, 0.00, -0.01)
H18: at (-1.75, -0.44, 0.33); force (0.01, 0.00, 0.00)
H19: at (-0.96, -0.63, 2.69); force (0.00, 0.00, 0.01)
H20: at (0.15, -1.90, 2.22); force (0.00, 0.00, 0.00)
H21: at (-1.79, -3.33, 1.49); force (0.00, 0.01, 0.01)
H22: at (-2.90, -2.05, 1.97); force (0.00, 0.00, 0.00)
H23: at (-1.93, -2.88, 3.19); force (0.00, 0.00, 0.00)